**Geometry (computed, gas phase, Å, at the energy minimum)**

25
C10H10ClNO3
O -1.052 -0.561 -4.663
H 0.458 -1.340 -2.988
O 1.149 -1.997 1.602
C -0.170 1.652 -0.630
C -0.586 0.495 -2.668
C 1.407 0.744 1.101
N -1.281 0.411 -3.959
H -0.971 -1.384 3.869
C 0.725 0.653 -0.239
C 0.502 0.216 2.201
H -1.743 -1.641 2.308
H 2.331 0.169 1.105
H 1.630 -1.209 -0.790
C -0.833 1.584 -1.847
C -0.851 -1.861 2.898
H 1.647 1.783 1.325
H -0.476 0.695 2.173
H -0.341 2.500 0.021
C 0.343 -1.306 2.179
H -1.522 2.350 -2.165
O -2.046 1.318 -4.249
Cl 1.185 0.604 3.816
C 0.296 -0.514 -2.315
H -0.750 -2.935 3.010
C 0.949 -0.428 -1.092

Structure: CC(=O)[C@@H](Cl)Cc1ccc([N+](=O)[O-])cc1